A relaxed molecule: computed positions (pm); atoms in the order of the SMILES, hydrogens last

atom x y z
C1 69.9 -62.1 -278.6
C2 46.9 34.0 -189.4
C3 -41.0 18.2 -68.4
C4 39.4 35.8 61.1
C5 142.8 -75.2 84.2
C6 75.7 -207.7 104.6
C7 89.6 -312.2 23.2
C8 229.2 -36.1 201.8
C9 283.9 -131.7 297.6
O10 170.7 -50.6 331.6
C11 -156.4 115.5 -75.9
C12 -284.5 71.9 -108.2
C13 -388.3 163.9 -116.5
N14 -373.3 294.8 -95.4
C15 -250.1 336.3 -64.6
C16 -140.2 252.1 -53.9
H17 24.9 -160.0 -267.9
H18 133.5 -45.4 -364.3
H19 92.8 131.6 -202.4
H20 -82.5 -82.8 -69.8
H21 -28.9 38.7 146.3
H22 91.2 132.1 58.8
H23 207.9 -81.8 -3.6
H24 11.5 -215.2 191.7
H25 38.2 -405.3 41.7
H26 153.2 -307.0 -64.4
H27 282.2 57.9 189.1
H28 262.1 -237.0 285.2
H29 374.7 -107.4 351.1
H30 -303.7 -33.0 -126.8
H31 -488.3 131.0 -141.4
H32 -238.8 442.7 -47.5
H33 -43.8 293.9 -28.4

SMILES: C=C[C@@H](C[C@H](C=C)[C@@H]1CO1)c1ccncc1